## Conformers, calculated (gas phase, atoms numbered as in the SMILES, hydrogens last, ±0.1 kcal/mol)

### CC(=O)Nc1nnc([C@H](c2cccc3ccsc23)C(F)F)o1

| conformer | shape | energy above the lowest (kcal/mol) |
| --- | --- | --- |
| 1 | C1-C2-N4-C5 1°; C2-N4-C5-N6 2°; N7-C8-C9-C10 130°; C8-C9-C10-C11 139°; C8-C9-C19-F20 77° | 0.00 |
| 2 | C1-C2-N4-C5 -3°; C2-N4-C5-N6 -177°; N7-C8-C9-C10 91°; C8-C9-C10-C11 -44°; C8-C9-C19-F20 -64° | 0.44 |
| 3 | C1-C2-N4-C5 1°; C2-N4-C5-N6 5°; N7-C8-C9-C10 -110°; C8-C9-C10-C11 -47°; C8-C9-C19-F20 -54° | 0.66 |
| 4 | C1-C2-N4-C5 0°; C2-N4-C5-N6 1°; N7-C8-C9-C10 -124°; C8-C9-C10-C11 -83°; C8-C9-C19-F20 54° | 0.81 |
| 5 | C1-C2-N4-C5 0°; C2-N4-C5-N6 4°; N7-C8-C9-C10 -129°; C8-C9-C10-C11 -66°; C8-C9-C19-F20 63° | 1.16 |

### CC(=O)Nc1nnc(C)nc1C(=O)[C@]12CCC[C@H]1CCN2

| conformer | shape | energy above the lowest (kcal/mol) |
| --- | --- | --- |
| 1 | C1-C2-N4-C5 -2°; C2-N4-C5-N6 -7°; N10-C11-C12-O13 -175°; C11-C12-C14-C15 62°; hydrogen bond N4-H···O13 1.88 Å | 0.00 |
| 2 | C1-C2-N4-C5 178°; C2-N4-C5-N6 -144°; N10-C11-C12-O13 -129°; C11-C12-C14-C15 -115°; hydrogen bond N21-H···N10 2.23 Å | 2.38 |
| 3 | C1-C2-N4-C5 -4°; C2-N4-C5-N6 -12°; N10-C11-C12-O13 -164°; C11-C12-C14-C15 49°; hydrogen bond N4-H···O13 1.90 Å; hydrogen bond N21-H···O13 2.03 Å | 2.81 |
| 4 | C1-C2-N4-C5 -7°; C2-N4-C5-N6 -12°; N10-C11-C12-O13 -155°; C11-C12-C14-C15 46°; hydrogen bond N4-H···O13 1.94 Å; hydrogen bond N21-H···O13 2.04 Å | 2.82 |
| 5 | C1-C2-N4-C5 178°; C2-N4-C5-N6 29°; N10-C11-C12-O13 175°; C11-C12-C14-C15 67°; hydrogen bond N4-H···O13 1.88 Å | 2.91 |

### CC(=O)Nc1nnc(/C=N/c2nnon2)c(Oc2ccccc2)n1

| conformer | shape | energy above the lowest (kcal/mol) |
| --- | --- | --- |
| 1 | C1-C2-N4-C5 0°; C2-N4-C5-N6 -179°; N7-C8-C9-N10 180°; C9-N10-C11-N12 2°; C8-C16-O17-C18 180° | 0.00 |
| 2 | C1-C2-N4-C5 0°; C2-N4-C5-N6 -3°; N7-C8-C9-N10 176°; C9-N10-C11-N12 -5°; C8-C16-O17-C18 180° | 1.14 |
| 3 | C1-C2-N4-C5 1°; C2-N4-C5-N6 -179°; N7-C8-C9-N10 0°; C9-N10-C11-N12 -1°; C8-C16-O17-C18 -179° | 2.41 |

### CC(=O)Nc1nnc(CO)c(OCF)c1NN

| conformer | shape | energy above the lowest (kcal/mol) |
| --- | --- | --- |
| 1 | C1-C2-N4-C5 -9°; C2-N4-C5-N6 -18°; N7-C8-C9-O10 -97°; C8-C9-O10-H24 67°; C8-C11-O12-C13 -89° | 0.00 |
| 2 | C1-C2-N4-C5 -162°; C2-N4-C5-N6 130°; N7-C8-C9-O10 -5°; C8-C9-O10-H24 6°; C8-C11-O12-C13 109°; hydrogen bond O10-H···N7 1.98 Å; hydrogen bond N16-H···O3 1.78 Å | 0.91 |
| 3 | C1-C2-N4-C5 165°; C2-N4-C5-N6 -124°; N7-C8-C9-O10 1°; C8-C9-O10-H24 -2°; C8-C11-O12-C13 -124°; hydrogen bond O10-H···N7 1.99 Å; hydrogen bond N16-H···O3 2.19 Å | 1.17 |
| 4 | C1-C2-N4-C5 -164°; C2-N4-C5-N6 134°; N7-C8-C9-O10 6°; C8-C9-O10-H24 -7°; C8-C11-O12-C13 -110°; hydrogen bond O10-H···N7 2.00 Å; hydrogen bond N16-H···O3 1.98 Å | 1.67 |
| 5 | C1-C2-N4-C5 -163°; C2-N4-C5-N6 132°; N7-C8-C9-O10 102°; C8-C9-O10-H24 65°; C8-C11-O12-C13 120°; hydrogen bond N16-H···O3 1.80 Å | 2.48 |